**Calculated enthalpies of isomers (gas phase, 298.15 K)**

C14H21F3O3 (±0.013 eV):

isomer: ΔH relative to the lowest isomer listed (eV)
COC(F)(F)[C@H]1CC[C@]2(O[C@H]3CCCO[C@H]3F)CC[C@H]12: 0.000
COC(F)(F)[C@H]1CC[C@]2(O[C@@H]3CCCO[C@H]3F)CC[C@H]12: 0.010
COC(F)(F)[C@H]1CC[C@]2(O[C@H]3CCCO[C@@H]3F)CC[C@@H]12: 1.059
COC(F)(F)[C@H]1CC[C@]2(O[C@H]3CCCO[C@H]3F)CC[C@@H]12: 1.123

C8H14F2O (±0.009 eV):

C[C@]1(F)CCCC[C@@H](F)OC1: 0.000
C[C@]1(F)CCCC[C@H](F)OC1: 0.025

C11H11ClO5 (±0.03 eV):

O=C(O)CCOC(=O)OCc1ccc(Cl)cc1: 0.000
COC(=O)COC(=O)OCc1ccc(Cl)cc1: 0.564

C14H19N3O2 (±0.013 eV):

COC(=O)[C@H]1CCC[C@H]2CCCc3cnnnc3[C@@H]21: 0.000
COC(=O)[C@H]1CCC[C@@H]2CCCc3cnnnc3[C@@H]21: 0.088
COC(=O)[C@H]1CCC[C@@H]2CCCc3cnnnc3[C@H]21: 0.094
COC(=O)[C@H]1CCC[C@H]2CCCc3cnnnc3[C@H]21: 0.122

C15H25F3N2OS (±0.014 eV):

CC[C@]12NCC[C@]1(OC(F)(F)F)C[C@H](S[C@@H]1CC[C@H]1C)CN2: 0.000
CC[C@]12NCC[C@]1(OC(F)(F)F)C[C@H](S[C@@H]1CC[C@@H]1C)CN2: 0.027
CC[C@]12NCC[C@]1(OC(F)(F)F)C[C@@H](S[C@@H]1CC[C@H]1C)CN2: 0.080
CC[C@]12NCC[C@]1(OC(F)(F)F)C[C@H](S[C@H]1CC[C@H]1C)CN2: 0.089

C11H18S (±0.01 eV):

C=C[C@H](S/C=C\CC)C1CCC1: 0.000
C=C[C@H](S/C=C/CC)C1CCC1: 0.013

C10H12O4S2 (±0.011 eV):

CS(=O)(=O)/C=C/c1cccc(S(C)(=O)=O)c1: 0.000
CS(=O)(=O)/C=C\c1cccc(S(C)(=O)=O)c1: 0.173

C7H6ClNO2 (±0.009 eV):

C#CC[C@H]1C(=O)NC(=O)[C@@H]1Cl: 0.000
C#CC[C@H]1C(=O)NC(=O)[C@H]1Cl: 0.055